Conformers of CCO[C@@H]1[C@@H](NO)[C@H]2C[C@@H]2C[C@H]1N(CCO)C(C)=O (calculated, gas phase, atoms numbered as in the SMILES, hydrogens last, machine-learned potential, ±0.4 kJ/mol):

conformer	shape	energy above the lowest (kJ/mol)
1	C1-C2-O3-C4 171°; C2-O3-C4-C5 -112°; C4-C5-N6-O7 54°; C5-N6-O7-H28 128°; C11-C12-N13-C14 -108°; hydrogen bond O16-H···O3 1.90 Å	0.00
2	C1-C2-O3-C4 172°; C2-O3-C4-C5 -126°; C4-C5-N6-O7 -164°; C5-N6-O7-H28 -122°; C11-C12-N13-C14 54°; hydrogen bond O16-H···O19 1.84 Å	4.58
3	C1-C2-O3-C4 -75°; C2-O3-C4-C5 -89°; C4-C5-N6-O7 -163°; C5-N6-O7-H28 -120°; C11-C12-N13-C14 -109°	15.63
4	C1-C2-O3-C4 179°; C2-O3-C4-C5 -124°; C4-C5-N6-O7 -47°; C5-N6-O7-H28 -121°; C11-C12-N13-C14 -121°; hydrogen bond O16-H···O19 1.97 Å	17.74
5	C1-C2-O3-C4 169°; C2-O3-C4-C5 -124°; C4-C5-N6-O7 179°; C5-N6-O7-H28 122°; C11-C12-N13-C14 42°	25.12